# (CdTe)5 clusters by shape (machine-learned potential, ±0.4 kcal/mol), calculated

| shape | neighbours per atom | length × width × height (Å) | energy above the lowest (kcal/mol) |
| --- | --- | --- | --- |
| flat ring | 2.0 | 8.4 × 8.0 × 0.1 | 16.4 |
| irregular | 2.8 | 5.3 × 4.3 × 4.3 | 0.0 |

Lowest (Å):
10
Cd5Te5
Cd     -2.817      1.092      1.293
Te      2.309     -0.940      1.102
Cd      1.024      1.292      0.755
Te     -0.971      2.957      0.203
Cd     -2.014      1.090     -1.670
Te     -4.714      1.073     -0.811
Cd     -3.531     -1.434     -0.490
Te     -1.314     -1.532     -2.220
Cd     -0.237     -1.573      0.400
Te     -2.490     -1.530      2.120

* * *

# (CsF)10 clusters by shape (machine-learned potential, ±0.017 eV)

| shape | neighbours per atom | length × width × height (Å) | energy above the lowest of the shapes tried (eV) |
| --- | --- | --- | --- |
| hollow cage | 3.0 | 8.0 × 7.8 × 5.9 | 0.76 |
| block of 2 × 2 × 5 atoms | 3.6 | 11.3 × 3.1 × 3.1 | 0.00 |
| stack of 2 rings of 10 atoms | 3.0 | 8.9 × 8.6 × 3.1 | 1.17 |

Lowest (Å):
Cs (0.08, 0.05, 0.50); F (0.20, 0.20, 3.27); Cs (0.00, 0.01, 6.14); F (0.21, 0.20, 9.00); Cs (0.08, 0.06, 11.78); F (0.31, 2.74, 0.56); Cs (-0.00, 3.05, 3.32); F (0.23, 2.81, 6.13); Cs (-0.00, 3.05, 8.95); F (0.30, 2.75, 11.71); F (2.77, 0.29, 0.57); Cs (3.06, -0.01, 3.33); F (2.81, 0.25, 6.14); Cs (3.06, 0.00, 8.94); F (2.76, 0.30, 11.70); Cs (3.00, 2.98, 0.50); F (2.85, 2.85, 3.27); Cs (3.04, 3.05, 6.13); F (2.85, 2.85, 9.00); Cs (2.99, 2.99, 11.77)